**Reaction enthalpies from bond strengths, computed (isolated molecules, 298.15 K, bond dissociation enthalpies in kJ/mol, machine-learned potential, ±2 kJ/mol)**

C#CCC[N+](C)(C)[O-] + hydrogen bromide, Br → C#CCBr + C[N+](C)(C)[O-]: ΔH 37 kJ/mol
  broken: C-C in C#CCC[N+](C)(C)[O-] 333, Br-H in hydrogen bromide, Br 365
  formed: C-Br in C#CCBr 237, C-H in C[N+](C)(C)[O-] 424